Geometry, computed (gas phase, Å, at the energy minimum):

37
C11H19NO5S
H -0.634 3.690 -2.137
C -0.962 1.525 2.992
H 3.564 -0.891 -1.369
S -2.236 -1.451 0.906
H 2.216 -3.546 -4.732
C 0.750 -1.488 1.893
O 2.323 -0.993 0.217
H 2.237 -2.833 1.189
H -0.123 2.202 2.780
N -0.702 2.146 -0.087
C 2.907 -1.615 -0.892
C 1.768 -1.858 1.125
C 1.583 -3.109 -3.970
O -1.332 3.431 -0.204
O 2.475 -2.656 -2.942
C -1.647 1.245 0.586
H 1.017 -2.272 -4.370
H 0.367 -2.178 2.628
H 0.080 2.341 0.531
H -2.219 2.898 -2.001
C 0.078 -0.162 1.754
H 0.894 -3.847 -3.569
H -2.063 4.634 -1.635
H -2.370 2.760 1.931
H -1.310 1.737 4.000
H 0.835 0.587 1.484
H 3.510 -2.481 -0.604
C -1.569 3.666 -1.579
O 0.684 -1.903 -1.805
H -0.529 -0.385 -0.293
H -2.947 1.135 2.292
C 1.870 -2.061 -1.906
C -2.076 1.712 1.977
H -2.445 -1.209 2.206
H -2.517 1.187 -0.067
C -0.999 -0.143 0.661
O -0.481 0.188 3.011

Structure: CON[C@@H]1CCO[C@@H](/C=C\OCC(=O)OC)[C@H]1S

37
C11H19NO5S
O 2.973 0.449 -1.721
C -1.395 1.110 2.900
O 3.705 0.494 0.977
C 3.223 -1.704 -3.214
H 0.799 1.319 -1.189
H 1.610 -1.195 0.473
H -2.619 -0.486 1.072
C 3.487 -0.515 -1.224
C 2.397 0.567 1.348
C -2.358 1.511 1.792
H -4.830 -1.176 -0.555
N -3.250 0.826 -0.370
H -1.738 0.176 3.364
H 3.756 -1.549 0.632
H -0.422 -0.997 1.843
O -0.070 0.936 2.429
C -0.844 0.307 0.211
H 2.205 1.461 1.919
C 4.057 -0.600 0.182
H -0.801 -0.497 -0.522
H 3.466 -2.692 -3.585
O -3.181 -0.211 -1.361
H -2.087 2.499 1.413
H 2.152 -1.527 -3.261
H -5.186 -0.009 -1.848
H -1.340 1.876 3.670
H 3.737 -0.937 -3.788
H -4.387 -1.554 -2.240
H -3.373 1.568 2.186
S -0.279 1.842 -0.593
H -2.886 1.636 -0.868
H 5.143 -0.592 0.100
C -2.296 0.482 0.674
C 0.008 -0.065 1.439
C 1.433 -0.309 1.068
C -4.477 -0.761 -1.500
O 3.669 -1.685 -1.851

Structure: CON[C@@H]1CCO[C@H](/C=C/OCC(=O)OC)[C@@H]1S